## Geometry (calculated, gas phase, Å, at the energy minimum)

17
C6H8O3
H 1.303 -0.398 3.848
C -0.639 1.304 -1.870
H -1.989 0.286 -0.647
H 0.104 0.494 1.957
C 0.520 -1.158 0.588
C 0.600 -0.464 1.857
H 1.020 -2.116 0.514
C -0.923 0.533 -0.609
H 1.770 -1.899 2.874
O -0.699 2.628 -1.686
H -0.542 3.036 -2.548
O -0.415 0.809 -2.950
C 1.261 -0.946 2.918
H -0.765 1.176 0.249
H -0.303 -0.993 -2.383
O -0.171 -1.550 -1.602
C -0.131 -0.741 -0.510

Structure: C=C/C=C(/O)CC(=O)O